Computed heats of reaction (gas phase, 298.15 K, machine-learned potential, ±0.8 kcal/mol)

reaction                                                                                                          type                                ΔH (kcal/mol)
CP(C)c1ccc(OC(F)(F)F)s1 + chlorine (ClCl) ⇌ CP(C)c1cc(Cl)c(OC(F)(F)F)s1 + hydrogen chloride (Cl)                  chlorination of the aromatic ring   -26.3
CP(C)c1ccc(S(C)(=O)=O)s1 + chlorine (ClCl) ⇌ CP(C)c1ccc(S(=O)(=O)CCl)s1 + hydrogen chloride (Cl)                  chlorination of a saturated carbon  -23.1
CS(=O)(=O)c1ccc(-c2ccc(F)cc2)s1 + chlorine (ClCl) ⇌ CS(=O)(=O)c1ccc(-c2ccc(F)c(Cl)c2)s1 + hydrogen chloride (Cl)  chlorination of the aromatic ring   -26.3